Calculated electron affinities of radicals (gas phase, 298.15 K, ±2 kJ/mol):

radical	anion	electron affinity (kJ/mol)
[C]#CCC(=O)N(C)CN(C)C	[C-]#CCC(=O)N(C)CN(C)C	318
C#C[CH]C(=O)N(C)CN(C)C	C#C[CH-]C(=O)N(C)CN(C)C	188